Bonds broken and formed (calculated, isolated molecules, 298.15 K, bond dissociation enthalpies in kJ/mol, ±1.5 kJ/mol):

NCN + hydrogen ([H][H]) -> methylamine (CN) + ammonia (N): ΔH -58.5 kJ/mol
  broken: C-N in NCN 342.5, H-H in hydrogen ([H][H]) 435.4
  formed: C-H in methylamine (CN) 387.8, N-H in ammonia (N) 448.6